**Reaction energies (calculated, isolated molecules, 298.15 K, ±0.9 kcal/mol)**

reaction	type	reaction enthalpy (kcal/mol)	Gibbs energy of reaction (kcal/mol)
Cc1nccc(P(C)C)c1C(O)C1CCC1 + C = Cc1nccc(P(C)C)c1C + OCC1CCC1	exchange of groups with methane	4.4	1.2
Cc1nccc(P(C)C)c1C(O)C1CCC1 + ClCl = Cc1ncc(Cl)c(P(C)C)c1C(O)C1CCC1 + Cl	chlorination of the aromatic ring	-25.6	-24.9